Bonds broken and formed, computed (gas phase, 298.15 K, bond dissociation enthalpies in kJ/mol, from a machine-learned potential, ±2 kJ/mol):

CCc1cncnn1 + methane (C) -> propane (CCC) + c1cnncn1; broken C-C in CCc1cncnn1 423.9, C-H in methane (C) 438.0; formed C-C in propane (CCC) 372.4, C-H in c1cnncn1 456.2; ΔH 861.9 - 828.6 = 33.3 kJ/mol

O=Cc1ccnc(S)c1 + water (O) -> Oc1ccnc(S)c1 + formaldehyde (C=O); broken C-C in O=Cc1ccnc(S)c1 403.9, O-H in water (O) 496.4; formed C-O in Oc1ccnc(S)c1 471.7, C-H in formaldehyde (C=O) 368.5; ΔH 900.3 - 840.2 = 60.1 kJ/mol